## Calculated effects of one substituent (isolated molecules, 298.15 K, ±2 kJ/mol)

### Bond dissociation enthalpy

{"substituent": "dimethylamino", "molecule": "CSc1ccc(N(C)C)cc1", "product": "CSc1c[c]c(N(C)C)cc1 + [H]", "bond_dissociation_enthalpy_kj_per_mol": 464.6}
{"substituent": "dimethylphosphoryl", "molecule": "CSc1ccc(P(C)(C)=O)cc1", "product": "CSc1c[c]c(P(C)(C)=O)cc1 + [H]", "bond_dissociation_enthalpy_kj_per_mol": 466.2}
{"substituent": "isopropenyl", "molecule": "C=C(C)c1ccc(SC)cc1", "product": "C=C(C)c1[c]cc(SC)cc1 + [H]", "bond_dissociation_enthalpy_kj_per_mol": 466.6}
{"substituent": "cyclopropyl", "molecule": "CSc1ccc(C2CC2)cc1", "product": "CSc1c[c]c(C2CC2)cc1 + [H]", "bond_dissociation_enthalpy_kj_per_mol": 467.9}
{"substituent": "methylthio", "molecule": "CSc1ccc(SC)cc1", "product": "CSc1[c]cc(SC)cc1 + [H]", "bond_dissociation_enthalpy_kj_per_mol": 468.5}
{"substituent": "methyl", "molecule": "CSc1ccc(C)cc1", "product": "CSc1c[c]c(C)cc1 + [H]", "bond_dissociation_enthalpy_kj_per_mol": 469.9}
{"substituent": "4-aminophenyl", "molecule": "CSc1ccc(-c2ccc(N)cc2)cc1", "product": "CSc1c[c]c(-c2ccc(N)cc2)cc1 + [H]", "bond_dissociation_enthalpy_kj_per_mol": 470.0}
{"substituent": "methoxy", "molecule": "COc1ccc(SC)cc1", "product": "COc1[c]cc(SC)cc1 + [H]", "bond_dissociation_enthalpy_kj_per_mol": 470.2}
{"substituent": "benzyl", "molecule": "CSc1ccc(Cc2ccccc2)cc1", "product": "CSc1c[c]c(Cc2ccccc2)cc1 + [H]", "bond_dissociation_enthalpy_kj_per_mol": 470.3}
{"substituent": "2-thienyl", "molecule": "CSc1ccc(-c2cccs2)cc1", "product": "CSc1c[c]c(-c2cccs2)cc1 + [H]", "bond_dissociation_enthalpy_kj_per_mol": 470.5}
{"substituent": "amino", "molecule": "CSc1ccc(N)cc1", "product": "CSc1c[c]c(N)cc1 + [H]", "bond_dissociation_enthalpy_kj_per_mol": 473.0}
{"substituent": "hydroxy", "molecule": "CSc1ccc(O)cc1", "product": "CSc1c[c]c(O)cc1 + [H]", "bond_dissociation_enthalpy_kj_per_mol": 473.2}
{"substituent": "azido", "molecule": "CSc1ccc(N=[N+]=[N-])cc1", "product": "CSc1c[c]c(N=[N+]=[N-])cc1 + [H]", "bond_dissociation_enthalpy_kj_per_mol": 475.7}
{"substituent": "chloro", "molecule": "CSc1ccc(Cl)cc1", "product": "CSc1c[c]c(Cl)cc1 + [H]", "bond_dissociation_enthalpy_kj_per_mol": 478.0}
{"substituent": "fluoro", "molecule": "CSc1ccc(F)cc1", "product": "CSc1c[c]c(F)cc1 + [H]", "bond_dissociation_enthalpy_kj_per_mol": 479.0}
{"substituent": "methylperoxy", "molecule": "COOc1ccc(SC)cc1", "product": "COOc1[c]cc(SC)cc1 + [H]", "bond_dissociation_enthalpy_kj_per_mol": 479.4}
{"substituent": "dimethoxyphosphoryloxy", "molecule": "COP(=O)(OC)Oc1ccc(SC)cc1", "product": "COP(=O)(OC)Oc1[c]cc(SC)cc1 + [H]", "bond_dissociation_enthalpy_kj_per_mol": 480.3}

### Deprotonation enthalpy

{"substituent": "nitro", "molecule": "CC(CF)C[N+](=O)[O-]", "product": "CC([CH-][N+](=O)[O-])CF", "deprotonation_enthalpy_kj_per_mol": 1462.3}
{"substituent": "formyl", "molecule": "CC(CF)CC=O", "product": "CC([CH-]C=O)CF", "deprotonation_enthalpy_kj_per_mol": 1506.6}
{"substituent": "acetyl", "molecule": "CC(=O)CC(C)CF", "product": "CC(=O)[CH-]C(C)CF", "deprotonation_enthalpy_kj_per_mol": 1508.0}
{"substituent": "methylsulfonyl", "molecule": "CC(CF)CS(C)(=O)=O", "product": "CC([CH-]S(C)(=O)=O)CF", "deprotonation_enthalpy_kj_per_mol": 1509.8}
{"substituent": "carboxy", "molecule": "CC(CF)CC(=O)O", "product": "CC([CH-]C(=O)O)CF", "deprotonation_enthalpy_kj_per_mol": 1512.8}
{"substituent": "methoxycarbonyl", "molecule": "COC(=O)CC(C)CF", "product": "COC(=O)[CH-]C(C)CF", "deprotonation_enthalpy_kj_per_mol": 1524.7}
{"substituent": "cyano", "molecule": "CC(CF)CC#N", "product": "CC([CH-]C#N)CF", "deprotonation_enthalpy_kj_per_mol": 1538.3}
{"substituent": "carbamoyl", "molecule": "CC(CF)CC(N)=O", "product": "CC([CH-]C(N)=O)CF", "deprotonation_enthalpy_kj_per_mol": 1541.9}